# Bond dissociation enthalpy by substituent, calculated (isolated molecules, 298.15 K, machine-learned potential, ±0.02 eV)

substituent: molecule, product, bond dissociation enthalpy (eV)
methylthio: CSc1c[nH]c(CN)n1, CSc1[c][nH]c(CN)n1 + [H], 5.135
cyano: N#Cc1c[nH]c(CN)n1, N#Cc1[c][nH]c(CN)n1 + [H], 5.269
ethyl: CCc1c[nH]c(CN)n1, CCc1[c][nH]c(CN)n1 + [H], 5.206
carboxy: NCc1nc(C(=O)O)c[nH]1, NCc1nc(C(=O)O)[c][nH]1 + [H], 5.301
acetoxy: CC(=O)Oc1c[nH]c(CN)n1, CC(=O)Oc1[c][nH]c(CN)n1 + [H], 5.276

hydroxy: C=CC(O)NC(=O)c1ccccc1, C=CC(O)NC(=O)c1c[c]ccc1 + [H], 4.898
chloro: C=CC(Cl)NC(=O)c1ccccc1, C=CC(Cl)NC(=O)c1c[c]ccc1 + [H], 4.899
vinyl: C=CC(C=C)NC(=O)c1ccccc1, C=CC(C=C)NC(=O)c1c[c]ccc1 + [H], 4.890
amino: C=CC(N)NC(=O)c1ccccc1, C=CC(N)NC(=O)c1c[c]ccc1 + [H], 4.893
acetamido: C=CC(NC(C)=O)NC(=O)c1ccccc1, C=CC(NC(C)=O)NC(=O)c1c[c]ccc1 + [H], 4.894

vinyl: C=CCCc1cccc(Cc2ccccc2)c1, C=CCCc1[c]ccc(Cc2ccccc2)c1 + [H], 4.887
aminomethyl: NCCCc1cccc(Cc2ccccc2)c1, NCCCc1[c]ccc(Cc2ccccc2)c1 + [H], 4.888
mercapto: SCCc1cccc(Cc2ccccc2)c1, SCCc1[c]ccc(Cc2ccccc2)c1 + [H], 4.892
methylthio: CSCCc1cccc(Cc2ccccc2)c1, CSCCc1[c]ccc(Cc2ccccc2)c1 + [H], 4.887
ethynyl: C#CCCc1cccc(Cc2ccccc2)c1, C#CCCc1[c]ccc(Cc2ccccc2)c1 + [H], 4.886